Torsional profiles (calculated, gas phase, the rest relaxed at each angle, atoms numbered as in the SMILES, hydrogens last, ±0.004 eV)

**CC[C@@H]1CC[C@@H]1P(C)C**

C5-C6-P7-C8 angle (degrees): relative energy (eV)
0: 0.425
30: 0.276
60: 0.063
90: 0.127
120: 0.199
150: 0.096
180: 0.000
210: 0.195
240: 0.356
270: 0.263
300: 0.156
330: 0.333

**C=C(C)c1cc(Cl)on1**

C1-C2-C4-C5 angle (degrees): relative energy (eV)
0: 0.000
30: 0.037
60: 0.134
90: 0.189
120: 0.136
150: 0.089
180: 0.084
210: 0.089
240: 0.136
270: 0.189
300: 0.134
330: 0.037

**CC(=N)c1cccs1**

0: 0.000
30: 0.030
60: 0.113
90: 0.180
120: 0.107
150: 0.039
180: 0.033
210: 0.039
240: 0.107
270: 0.180
300: 0.113
330: 0.030

**CSc1ccccn1**

C1-S2-C3-C4 angle (degrees): relative energy (eV)
0: 0.086
30: 0.138
60: 0.222
90: 0.227
120: 0.149
150: 0.053
180: 0.000
210: 0.053
240: 0.149
270: 0.227
300: 0.222
330: 0.138

**C/[N+]([O-])=C/c1ccc(N)cc1**

N2-C4-C5-C6 angle (degrees): relative energy (eV)
0: 0.059
30: 0.048
60: 0.210
90: 0.305
120: 0.216
150: 0.055
180: 0.059
210: 0.055
240: 0.216
270: 0.305
300: 0.210
330: 0.048